## Isomers (computed, isolated molecules, 298.15 K)

### C14H21ClF3N2OPS (±0.014 eV)

isomer	relative enthalpy (eV)
C[C@H]1CO[C@H](P(C)C)[C@@](Cl)(CNc2cc(N)sc2C(F)(F)F)C1	0.000
C[C@H]1CO[C@@H](P(C)C)[C@](Cl)(CNc2cc(N)sc2C(F)(F)F)C1	0.132
C[C@H]1CO[C@H](P(C)C)[C@](Cl)(CNc2cc(N)sc2C(F)(F)F)C1	0.136
C[C@H]1CO[C@@H](P(C)C)[C@@](Cl)(CNc2cc(N)sc2C(F)(F)F)C1	0.144

### C3H7NO3S (±0.008 eV)

isomer	relative enthalpy (eV)
CS(=O)(=O)[C@H]1C[N@]1O	0.000
CS(=O)(=O)[C@H]1C[N@@]1O	0.142

### C7H11ClO2 (±0.009 eV)

isomer	relative enthalpy (eV)
CO[C@H]1CCC(=O)[C@H](Cl)C1	0.000
CO[C@H]1CCC(=O)[C@@H](Cl)C1	0.055

### C9H13ClN3OP (±0.03 eV)

isomer	relative enthalpy (eV)
CP(C)NC(=O)c1c(Cl)cccc1NN	0.000
C/C=C/c1n[nH]c([P@](C)CC(=O)CCl)n1	0.593

### C6H8O (±0.007 eV)

isomer	relative enthalpy (eV)
C=C/C=C/C(=C)O	0.000
C=C/C=C\C(=C)O	0.122

### C11H11ClO (±0.01 eV)

isomer	relative enthalpy (eV)
Cl/C=C\[C@H]1C[C@H]1Oc1ccccc1	0.000
Cl/C=C\[C@H]1C[C@@H]1Oc1ccccc1	0.002
Cl/C=C/[C@H]1C[C@@H]1Oc1ccccc1	0.033
Cl/C=C/[C@H]1C[C@H]1Oc1ccccc1	0.053

### C13H17N (±0.01 eV)

isomer	relative enthalpy (eV)
c1ccc2c(c1)C[C@H]1CCNC[C@@H]1C2	0.000
c1ccc2c(c1)C[C@@H]1CCNC[C@@H]1C2	0.081

### C7H12N4O3 (±0.01 eV)

isomer	relative enthalpy (eV)
C[C@]1(COc2nnon2)CCN[C@H]1O	0.000
C[C@]1(COc2nnon2)CCN[C@@H]1O	0.063